Electron affinities of radicals (calculated, gas phase, 298.15 K, from a machine-learned potential, ±1.9 kJ/mol)

| radical | anion | electron affinity (kJ/mol) |
| --- | --- | --- |
| N#CC1=C[N]C(Cc2ccccc2)=N1 | N#Cc1c[n-]c(Cc2ccccc2)n1 | 340.0 |
| N#CC1=C[N]C(Cl)=N1 | N#Cc1c[n-]c(Cl)n1 | 366.9 |
| N#CC1=C[N]C(F)=N1 | N#Cc1c[n-]c(F)n1 | 359.0 |
| N#CC1=C[N]C(N)=N1 | N#Cc1c[n-]c(N)n1 | 270.9 |
| N#Cc1c[nH]c([NH])n1 | N#Cc1c[nH]c([NH-])n1 | 220.3 |